Enthalpies of homolysis (calculated, isolated molecules, 298.15 K, from a machine-learned potential, ±2 kJ/mol)

**C#CCC1CC1NC(C)=O**

bond,radicals formed,enthalpy of homolysis (kJ/mol)
C-H,[C]#CCC1CC1NC(C)=O + [H],556.6
C-C,[C]#C + [CH2]C1CC1NC(C)=O,514.7
C-H,C#CCC1[CH]C1NC(C)=O + [H],458.1
C-H,C#CC[C]1CC1NC(C)=O + [H],447.7
C-N,C#CCC1[CH]C1 + CC([NH])=O,437.5
C-H,C#CCC1C[C]1NC(C)=O + [H],424.2
N-H,C#CCC1CC1[N]C(C)=O + [H],422.9
C-H,C#CCC1CC1NC([CH2])=O + [H],417.2
C-N,C#CCC1CC1[NH] + C[C]=O,383.8
C-C,C#C[CH2] + CC(=O)NC1[CH]C1,371.1
C-C,C#CCC1CC1N[C]=O + [CH3],368.5
C-H,C#C[CH]C1CC1NC(C)=O + [H],363.9

**C#CCC1CC1Oc1ccccc1**

bond,radicals formed,enthalpy of homolysis (kJ/mol)
C-H,[C]#CCC1CC1Oc1ccccc1 + [H],558.1
C-C,[C]#C + [CH2]C1CC1Oc1ccccc1,509.3
C-H,C#CCC1CC1Oc1cc[c]cc1 + [H],475.5
C-H,C#CCC1CC1Oc1[c]cccc1 + [H],472.7
C-H,C#CCC1CC1Oc1c[c]ccc1 + [H],471.0
C-H,C#CCC1[CH]C1Oc1ccccc1 + [H],458.2
C-H,C#CC[C]1CC1Oc1ccccc1 + [H],449.5
C-H,C#CCC1C[C]1Oc1ccccc1 + [H],435.3
C-O,C#CCC1CC1[O] + [c]1ccccc1,375.8
C-C,C#C[CH2] + [CH]1CC1Oc1ccccc1,368.1
C-H,C#C[CH]C1CC1Oc1ccccc1 + [H],358.8
C-O,C#CCC1[CH]C1 + [O]c1ccccc1,318.8

**C#CCC1CC1P(C)C**

bond,radicals formed,enthalpy of homolysis (kJ/mol)
C-H,[C]#CCC1CC1P(C)C + [H],556.9
C-C,[C]#C + [CH2]C1CC1P(C)C,510.9
C-H,C#CCC1[CH]C1P(C)C + [H],454.8
C-H,C#CC[C]1CC1P(C)C + [H],445.7
C-H,C#CCC1C[C]1P(C)C + [H],421.2
C-H,C#CCC1CC1P([CH2])C + [H],408.4
C-C,C#C[CH2] + CP(C)C1[CH]C1,366.3
C-H,C#C[CH]C1CC1P(C)C + [H],360.7
C-P,C#CCC1[CH]C1 + C[P]C,349.4
C-P,C#CCC1CC1[P]C + [CH3],312.1